**Effects of one substituent, computed (gas phase, 298.15 K, ±0.02 eV)**

Bond dissociation enthalpy

substituent	molecule	product	bond dissociation enthalpy (eV)
bromo	CCOC(=O)C(O)Br	CCOC(=O)[CH]Br + [OH]	4.011
dimethylamino	CCOC(=O)C(O)N(C)C	CCOC(=O)[CH]N(C)C + [OH]	3.541
benzyl	CCOC(=O)C(O)Cc1ccccc1	CCOC(=O)[CH]Cc1ccccc1 + [OH]	3.955
cyano	CCOC(=O)C(O)C#N	CCOC(=O)[CH]C#N + [OH]	3.606
formyl	CCOC(=O)C(O)C=O	CCOC(=O)[CH]C=O + [OH]	3.688
vinyl	C=CC(O)C(=O)OCC	C=C[CH]C(=O)OCC + [OH]	3.423
ethynyl	C#CC(O)C(=O)OCC	C#C[CH]C(=O)OCC + [OH]	3.421
chloro	CCOC(=O)C(O)Cl	CCOC(=O)[CH]Cl + [OH]	3.958
ethyl	CCOC(=O)C(O)CC	CC[CH]C(=O)OCC + [OH]	3.937
methylthio	CCOC(=O)C(O)SC	CCOC(=O)[CH]SC + [OH]	3.580
fluoro	CCOC(=O)C(O)F	CCOC(=O)[CH]F + [OH]	4.248
acetoxy	CCOC(=O)C(O)OC(C)=O	CCOC(=O)[CH]OC(C)=O + [OH]	4.048
methylsulfonyl	CCOC(=O)C(O)S(C)(=O)=O	CCOC(=O)[CH]S(C)(=O)=O + [OH]	4.076
acetamido	CCOC(=O)C(O)NC(C)=O	CCOC(=O)[CH]NC(C)=O + [OH]	3.562
acetyl	CCOC(=O)C(O)C(C)=O	CCOC(=O)[CH]C(C)=O + [OH]	3.784
hydroxymethyl	CCOC(=O)C(O)CO	CCOC(=O)[CH]CO + [OH]	3.991
isopropyl	CCOC(=O)C(O)C(C)C	CCOC(=O)[CH]C(C)C + [OH]	3.945
amino	CCOC(=O)C(N)O	CCOC(=O)[CH]N + [OH]	3.488
trifluoromethyl	CCOC(=O)C(O)C(F)(F)F	CCOC(=O)[CH]C(F)(F)F + [OH]	4.064
H	CCOC(=O)CO	[CH2]C(=O)OCC + [OH]	3.949

substituent	molecule	product	bond dissociation enthalpy (eV)
aminomethyl	NCCC(=O)F	NCC[C]=O + [F]	5.239
trifluoromethyl	O=C(F)CC(F)(F)F	O=[C]CC(F)(F)F + [F]	5.172
4-methylphenyl	Cc1ccc(CC(=O)F)cc1	Cc1ccc(C[C]=O)cc1 + [F]	5.241
4-pyridyl	O=C(F)Cc1ccncc1	O=[C]Cc1ccncc1 + [F]	5.234
2-furyl	O=C(F)Cc1ccco1	O=[C]Cc1ccco1 + [F]	5.263
dimethylamino	CN(C)CC(=O)F	CN(C)C[C]=O + [F]	5.188
H	CC(=O)F	C[C]=O + [F]	5.277
propargyl	C#CCCC(=O)F	C#CCC[C]=O + [F]	5.269
mercapto	O=C(F)CS	O=[C]CS + [F]	5.180
methoxycarbonyl	COC(=O)CC(=O)F	COC(=O)C[C]=O + [F]	5.217
acetyl	CC(=O)CC(=O)F	CC(=O)C[C]=O + [F]	5.216
propynyl	CC#CCC(=O)F	CC#CC[C]=O + [F]	5.211
4-fluorophenyl	O=C(F)Cc1ccc(F)cc1	O=[C]Cc1ccc(F)cc1 + [F]	5.246
cyanomethyl	N#CCCC(=O)F	N#CCC[C]=O + [F]	5.258
carboxy	O=C(O)CC(=O)F	O=[C]CC(=O)O + [F]	5.215
isopropenyl	C=C(C)CC(=O)F	C=C(C)C[C]=O + [F]	5.253
vinyl	C=CCC(=O)F	C=CC[C]=O + [F]	5.262
isopropyl	CC(C)CC(=O)F	CC(C)C[C]=O + [F]	5.284
allyl	C=CCCC(=O)F	C=CCC[C]=O + [F]	5.276
carbamoyl	NC(=O)CC(=O)F	NC(=O)C[C]=O + [F]	5.261

Deprotonation enthalpy

substituent	molecule	product	deprotonation enthalpy (eV)
cyano	N#CCNC(=O)NCF	N#C[CH-]NC(=O)NCF	15.188
formyl	O=CCNC(=O)NCF	O=C[CH-]NC(=O)NCF	14.797
acetyl	CC(=O)CNC(=O)NCF	CC(=O)[CH-]NC(=O)NCF	14.956
methylsulfonyl	CS(=O)(=O)CNC(=O)NCF	CS(=O)(=O)[CH-]NC(=O)NCF	15.187
nitro	O=C(NCF)NC[N+](=O)[O-]	O=C(N[CH-][N+](=O)[O-])NCF	14.692
methoxycarbonyl	COC(=O)CNC(=O)NCF	COC(=O)[CH-]NC(=O)NCF	15.368
carbamoyl	NC(=O)CNC(=O)NCF	NC(=O)[CH-]NC(=O)NCF	15.410
carboxy	O=C(O)CNC(=O)NCF	O=C(O)[CH-]NC(=O)NCF	15.128